Calculated reaction thermochemistry (gas phase, 298.15 K, from a machine-learned potential, ±4 kJ/mol)

reaction	type	heat of reaction (kJ/mol)
CNc1nocc1Cl + chlorine (ClCl) → CNc1noc(Cl)c1Cl + hydrogen chloride (Cl)	chlorination of the aromatic ring	-110.3
CNc1nocc1Cl + chlorine (ClCl) → ClCNc1nocc1Cl + hydrogen chloride (Cl)	chlorination of a saturated carbon	-119.9
CNc1nonc1C(C)=O + methane (C) → ethane (CC) + CNc1nonc1C=O	exchange of groups with methane	47.7
CNc1nonc1C(C)=O + water (O) → CNc1nonc1C(C)(O)O	hydration of the carbonyl group	-9.5
CNc1nsc(S)n1 + chlorine (ClCl) → Sc1nc(NCCl)ns1 + hydrogen chloride (Cl)	chlorination of a saturated carbon	-128.2
CNc1occ(CC(=O)n2cncn2)c1N(C)C + chlorine (ClCl) → CNc1occ(C(Cl)C(=O)n2cncn2)c1N(C)C + hydrogen chloride (Cl)	chlorination of a saturated carbon	-105.0
CNc1occ(CC(=O)n2cncn2)c1N(C)C + chlorine (ClCl) → CNc1oc(Cl)c(CC(=O)n2cncn2)c1N(C)C + hydrogen chloride (Cl)	chlorination of the aromatic ring	-117.9
CNc1occ2c(C#CC3CCCN3)c(CNC=NO)ccc12 + chlorine (ClCl) → CNc1oc(Cl)c2c(C#CC3CCCN3)c(CNC=NO)ccc12 + hydrogen chloride (Cl)	chlorination of the aromatic ring	-96.2
CNc1occ2c(C#CC3CCCN3)c(CNC=NO)ccc12 + hydrogen ([H][H]) → CNc1occ2c(C#CC3CCCN3)c(CNCNO)ccc12	hydrogenation of the C=N bond	-24.0
CNc1onnc1F + chlorine (ClCl) → Fc1nnoc1NCCl + hydrogen chloride (Cl)	chlorination of a saturated carbon	-123.7
COB(Nc1nc(C(N)=O)c(F)n1C(=O)F)O[Si](C)(C)C + water (O) → COB(Nc1nc(C(=O)O)c(F)n1C(=O)F)O[Si](C)(C)C + ammonia (N)	hydrolysis of the C(=O)-N bond	11.7
COB(Nc1nc(C(N)=O)c(F)n1C(=O)F)O[Si](C)(C)C + methane (C) → COB(Nc1nc(C)c(F)n1C(=O)F)O[Si](C)(C)C + formamide (NC=O)	exchange of groups with methane	25.5
COB(O)C(=C[Si](C)(C)CBr)c1nnn(C(=NO)SC)n1 + hydrogen bromide (Br) → COB(O)C(c1nnn(C(=NO)SC)n1)C(Br)[Si](C)(C)CBr	addition of hydrogen bromide to the C=C bond	-31.7
COB(O)C(=C[Si](C)(C)CBr)c1nnn(C(=NO)SC)n1 + hydrogen ([H][H]) → COB(O)C(=C[Si](C)(C)CBr)c1nnn(C(NO)SC)n1	hydrogenation of the C=N bond	-50.9
COB(O)C(C(=O)c1ncc(Cl)nn1)c1ccncn1 + hydroxylamine (NO) → COB(O)C(C(=NO)c1ncc(Cl)nn1)c1ccncn1 + water (O)	oxime formation	-22.1
COB(O)C1([N+](=O)[O-])CC1(F)S + hydrogen ([H][H]) → COB(O)C(CC(F)S)[N+](=O)[O-]	opening of the three-membered ring with hydrogen	-143.1
COB(O)C1([N+](=O)[O-])CC1(F)S + hydrogen ([H][H]) → COB(O)C(C)(C(F)S)[N+](=O)[O-]	opening of the three-membered ring with hydrogen	-145.7
COB(O)NNc1c(Cl)ccc(C)c1N(C)C(=O)OCN + nitric acid (O[N+](=O)[O-]) → COB(O)NNc1c(Cl)c([N+](=O)[O-])cc(C)c1N(C)C(=O)OCN + water (O)	nitration of the aromatic ring with nitric acid	-106.1
COB(O)NNc1c(Cl)ccc(C)c1N(C)C(=O)OCN + chlorine (ClCl) → COB(O)NNc1c(Cl)c(Cl)cc(C)c1N(C)C(=O)OCN + hydrogen chloride (Cl)	chlorination of the aromatic ring	-95.6